**Calculated conformers (isolated molecules, atoms numbered as in the SMILES, hydrogens last, ±0.004 eV)**

**C=C(CO/C=C\C1CCC1)CC(C)=O**

conformer: shape | relative energy (eV)
1: C1-C2-C3-O4 -124°; C2-C3-O4-C5 -167°; C3-O4-C5-C6 161°; C5-C6-C7-C8 139°; C1-C2-C11-C12 110° | 0.000
2: C1-C2-C3-O4 136°; C2-C3-O4-C5 -67°; C3-O4-C5-C6 169°; C5-C6-C7-C8 56°; C1-C2-C11-C12 121° | 0.021
3: C1-C2-C3-O4 137°; C2-C3-O4-C5 177°; C3-O4-C5-C6 -178°; C5-C6-C7-C8 55°; C1-C2-C11-C12 122° | 0.052
4: C1-C2-C3-O4 123°; C2-C3-O4-C5 175°; C3-O4-C5-C6 -166°; C5-C6-C7-C8 -121°; C1-C2-C11-C12 -56° | 0.068
5: C1-C2-C3-O4 -131°; C2-C3-O4-C5 -165°; C3-O4-C5-C6 -169°; C5-C6-C7-C8 39°; C1-C2-C11-C12 100° | 0.070

**C=CC(C=C)OC/C=C/[SiH3]**

1: C1-C2-C3-C4 122°; C2-C3-C4-C5 118°; C2-C3-O6-C7 -160°; C3-O6-C7-C8 82°; O6-C7-C8-C9 5° | 0.000
2: C1-C2-C3-C4 117°; C2-C3-C4-C5 -22°; C2-C3-O6-C7 70°; C3-O6-C7-C8 179°; O6-C7-C8-C9 1° | 0.030
3: C1-C2-C3-C4 112°; C2-C3-C4-C5 110°; C2-C3-O6-C7 155°; C3-O6-C7-C8 -82°; O6-C7-C8-C9 -5° | 0.030
4: C1-C2-C3-C4 -6°; C2-C3-C4-C5 109°; C2-C3-O6-C7 155°; C3-O6-C7-C8 170°; O6-C7-C8-C9 -4° | 0.060
5: C1-C2-C3-C4 -108°; C2-C3-C4-C5 7°; C2-C3-O6-C7 81°; C3-O6-C7-C8 84°; O6-C7-C8-C9 7° | 0.070

**C=CC(C=C)OC/C=C\[SiH3]**

1: C1-C2-C3-C4 -19°; C2-C3-C4-C5 119°; C2-C3-O6-C7 -165°; C3-O6-C7-C8 -171°; O6-C7-C8-C9 10° | 0.000
2: C1-C2-C3-C4 118°; C2-C3-C4-C5 126°; C2-C3-O6-C7 79°; C3-O6-C7-C8 -166°; O6-C7-C8-C9 18° | 0.005
3: C1-C2-C3-C4 119°; C2-C3-C4-C5 116°; C2-C3-O6-C7 -175°; C3-O6-C7-C8 65°; O6-C7-C8-C9 -132° | 0.022
4: C1-C2-C3-C4 -115°; C2-C3-C4-C5 -121°; C2-C3-O6-C7 -73°; C3-O6-C7-C8 -72°; O6-C7-C8-C9 139° | 0.041
5: C1-C2-C3-C4 -112°; C2-C3-C4-C5 119°; C2-C3-O6-C7 -167°; C3-O6-C7-C8 71°; O6-C7-C8-C9 -141° | 0.065

**O[C@@H]1CCCc2ccccc2C1**

conformer: shape; relative energy (eV)
1: H13-O1-C2-C3 83°; 0.000
2: H13-O1-C2-C3 -51°; 0.019
3: H13-O1-C2-C3 -179°; 0.021
4: H13-O1-C2-C3 -58°; 0.083

**O=C(O)Cc1nccc(CF)n1**

conformer: shape | relative energy (eV)
1: O1-C2-O3-H13 -175°; O1-C2-C4-C5 145°; C2-C4-C5-N6 46°; C8-C9-C10-F11 0°; hydrogen bond O3-H···N6 1.82 Å | 0.000
2: O1-C2-O3-H13 0°; O1-C2-C4-C5 0°; C2-C4-C5-N6 93°; C8-C9-C10-F11 3° | 0.008
3: O1-C2-O3-H13 175°; O1-C2-C4-C5 -145°; C2-C4-C5-N6 138°; C8-C9-C10-F11 1°; hydrogen bond O3-H···N12 1.82 Å | 0.027
4: O1-C2-O3-H13 -1°; O1-C2-C4-C5 137°; C2-C4-C5-N6 123°; C8-C9-C10-F11 0° | 0.040